Bonds broken and formed (calculated, isolated molecules, 298.15 K, bond dissociation enthalpies in kJ/mol, ±2 kJ/mol):

CSc1cc(CO)ccn1 + hydrogen fluoride (F) -> OCc1ccnc(F)c1 + methanethiol (CS)
Broken: C-S in CSc1cc(CO)ccn1 354.0, F-H in hydrogen fluoride (F) 570.3
Formed: C-F in OCc1ccnc(F)c1 528.7, S-H in methanethiol (CS) 360.3
ΔH = 924.3 - 889.0 = 35.3 kJ/mol